Effects of one substituent, calculated (gas phase, 298.15 K, from a machine-learned potential, ±0.03 eV)

Bond dissociation enthalpy

substituent    molecule                    product                          bond dissociation enthalpy (eV)
methyl         Cc1cccc(OCc2ccccc2)c1       Cc1c[c]ccc1 + [O]Cc1ccccc1       4.411
ethyl          CCc1cccc(OCc2ccccc2)c1      CCc1c[c]ccc1 + [O]Cc1ccccc1      4.428
chloro         Clc1cccc(OCc2ccccc2)c1      Clc1c[c]ccc1 + [O]Cc1ccccc1      4.430
hydroxymethyl  OCc1cccc(OCc2ccccc2)c1      OCc1c[c]ccc1 + [O]Cc1ccccc1      4.444
acetyl         CC(=O)c1cccc(OCc2ccccc2)c1  CC(=O)c1c[c]ccc1 + [O]Cc1ccccc1  4.451

substituent     molecule                          product                                   bond dissociation enthalpy (eV)
H               C[Si](C)(C)Cc1ccccc1              C[Si](C)(C)Cc1c[c]ccc1 + [H]              4.873
phenoxy         C[Si](C)(C)Cc1cccc(Oc2ccccc2)c1   C[Si](C)(C)Cc1c[c]cc(Oc2ccccc2)c1 + [H]   4.879
oxiranyl        C[Si](C)(C)Cc1cccc(C2CO2)c1       C[Si](C)(C)Cc1c[c]cc(C2CO2)c1 + [H]       4.880
methylsulfonyl  C[Si](C)(C)Cc1cccc(S(C)(=O)=O)c1  C[Si](C)(C)Cc1c[c]cc(S(C)(=O)=O)c1 + [H]  4.895
cyano           C[Si](C)(C)Cc1cccc(C#N)c1         C[Si](C)(C)Cc1c[c]cc(C#N)c1 + [H]         4.904

Proton affinity

substituent  molecule                   product                        proton affinity (eV)
ethyl        CCc1ccnc(C(C)=O)c1         CCc1cc[nH+]c(C(C)=O)c1         9.830
isopropyl    CC(=O)c1cc(C(C)C)ccn1      CC(=O)c1cc(C(C)C)cc[nH+]1      9.858
aminomethyl  CC(=O)c1cc(CN)ccn1         CC(=O)c1cc(CN)cc[nH+]1         9.905
benzyl       CC(=O)c1cc(Cc2ccccc2)ccn1  CC(=O)c1cc(Cc2ccccc2)cc[nH+]1  9.919
amino        CC(=O)c1cc(N)ccn1          CC(=O)c1cc(N)cc[nH+]1          10.113